Calculated effects of one substituent (isolated molecules, 298.15 K, ±0.02 eV)

Bond dissociation enthalpy:

{"substituent": "hydroxy", "molecule": "CS(=O)(=O)CCCCCO", "product": "CS(=O)(=O)CCC[CH]CO + [H]", "bond_dissociation_enthalpy_ev": 4.328}
{"substituent": "dimethylamino", "molecule": "CN(C)CCCCCS(C)(=O)=O", "product": "CN(C)C[CH]CCCS(C)(=O)=O + [H]", "bond_dissociation_enthalpy_ev": 4.257}
{"substituent": "tert-butyl", "molecule": "CC(C)(C)CCCCCS(C)(=O)=O", "product": "CC(C)(C)C[CH]CCCS(C)(=O)=O + [H]", "bond_dissociation_enthalpy_ev": 4.234}
{"substituent": "acetyl", "molecule": "CC(=O)CCCCCS(C)(=O)=O", "product": "CC(=O)C[CH]CCCS(C)(=O)=O + [H]", "bond_dissociation_enthalpy_ev": 4.271}
{"substituent": "ethyl", "molecule": "CCCCCCCS(C)(=O)=O", "product": "CCC[CH]CCCS(C)(=O)=O + [H]", "bond_dissociation_enthalpy_ev": 4.297}
{"substituent": "isopropyl", "molecule": "CC(C)CCCCCS(C)(=O)=O", "product": "CC(C)C[CH]CCCS(C)(=O)=O + [H]", "bond_dissociation_enthalpy_ev": 4.264}
{"substituent": "methylthio", "molecule": "CSCCCCCS(C)(=O)=O", "product": "CSC[CH]CCCS(C)(=O)=O + [H]", "bond_dissociation_enthalpy_ev": 4.218}
{"substituent": "acetamido", "molecule": "CC(=O)NCCCCCS(C)(=O)=O", "product": "CC(=O)NC[CH]CCCS(C)(=O)=O + [H]", "bond_dissociation_enthalpy_ev": 4.236}
{"substituent": "fluoro", "molecule": "CS(=O)(=O)CCCCCF", "product": "CS(=O)(=O)CCC[CH]CF + [H]", "bond_dissociation_enthalpy_ev": 4.342}
{"substituent": "benzyl", "molecule": "CS(=O)(=O)CCCCCCc1ccccc1", "product": "CS(=O)(=O)CCC[CH]CCc1ccccc1 + [H]", "bond_dissociation_enthalpy_ev": 4.252}
{"substituent": "bromo", "molecule": "CS(=O)(=O)CCCCCBr", "product": "CS(=O)(=O)CCC[CH]CBr + [H]", "bond_dissociation_enthalpy_ev": 4.149}
{"substituent": "methyl", "molecule": "CCCCCCS(C)(=O)=O", "product": "CC[CH]CCCS(C)(=O)=O + [H]", "bond_dissociation_enthalpy_ev": 4.298}
{"substituent": "ethynyl", "molecule": "C#CCCCCCS(C)(=O)=O", "product": "C#CC[CH]CCCS(C)(=O)=O + [H]", "bond_dissociation_enthalpy_ev": 4.328}
{"substituent": "aminomethyl", "molecule": "CS(=O)(=O)CCCCCCN", "product": "CS(=O)(=O)CCC[CH]CCN + [H]", "bond_dissociation_enthalpy_ev": 4.230}
{"substituent": "acetoxy", "molecule": "CC(=O)OCCCCCS(C)(=O)=O", "product": "CC(=O)OC[CH]CCCS(C)(=O)=O + [H]", "bond_dissociation_enthalpy_ev": 4.220}
{"substituent": "hydroxymethyl", "molecule": "CS(=O)(=O)CCCCCCO", "product": "CS(=O)(=O)CCC[CH]CCO + [H]", "bond_dissociation_enthalpy_ev": 4.181}
{"substituent": "methylsulfonyl", "molecule": "CS(=O)(=O)CCCCCS(C)(=O)=O", "product": "CS(=O)(=O)C[CH]CCCS(C)(=O)=O + [H]", "bond_dissociation_enthalpy_ev": 4.158}
{"substituent": "cyclopropyl", "molecule": "CS(=O)(=O)CCCCCC1CC1", "product": "CS(=O)(=O)CCC[CH]CC1CC1 + [H]", "bond_dissociation_enthalpy_ev": 4.266}
{"substituent": "trifluoromethyl", "molecule": "CS(=O)(=O)CCCCCC(F)(F)F", "product": "CS(=O)(=O)CCC[CH]CC(F)(F)F + [H]", "bond_dissociation_enthalpy_ev": 4.231}
{"substituent": "H", "molecule": "CCCCCS(C)(=O)=O", "product": "C[CH]CCCS(C)(=O)=O + [H]", "bond_dissociation_enthalpy_ev": 4.276}

{"substituent": "hydroxy", "molecule": "O=C(O)C1CCN(O)C1", "product": "O=C(O)C1[CH]N(O)CC1 + [H]", "bond_dissociation_enthalpy_ev": 4.056}
{"substituent": "isopropyl", "molecule": "CC(C)N1CCC(C(=O)O)C1", "product": "CC(C)N1[CH]C(C(=O)O)CC1 + [H]", "bond_dissociation_enthalpy_ev": 3.955}
{"substituent": "amino", "molecule": "NN1CCC(C(=O)O)C1", "product": "NN1[CH]C(C(=O)O)CC1 + [H]", "bond_dissociation_enthalpy_ev": 3.941}
{"substituent": "tert-butyl", "molecule": "CC(C)(C)N1CCC(C(=O)O)C1", "product": "CC(C)(C)N1[CH]C(C(=O)O)CC1 + [H]", "bond_dissociation_enthalpy_ev": 3.928}
{"substituent": "cyano", "molecule": "N#CN1CCC(C(=O)O)C1", "product": "N#CN1[CH]C(C(=O)O)CC1 + [H]", "bond_dissociation_enthalpy_ev": 3.989}
{"substituent": "trifluoromethyl", "molecule": "O=C(O)C1CCN(C(F)(F)F)C1", "product": "O=C(O)C1[CH]N(C(F)(F)F)CC1 + [H]", "bond_dissociation_enthalpy_ev": 4.020}
{"substituent": "aminomethyl", "molecule": "NCN1CCC(C(=O)O)C1", "product": "NCN1[CH]C(C(=O)O)CC1 + [H]", "bond_dissociation_enthalpy_ev": 3.920}
{"substituent": "acetyl", "molecule": "CC(=O)N1CCC(C(=O)O)C1", "product": "CC(=O)N1[CH]C(C(=O)O)CC1 + [H]", "bond_dissociation_enthalpy_ev": 3.928}
{"substituent": "methoxy", "molecule": "CON1CCC(C(=O)O)C1", "product": "CON1[CH]C(C(=O)O)CC1 + [H]", "bond_dissociation_enthalpy_ev": 4.105}
{"substituent": "benzyl", "molecule": "O=C(O)C1CCN(Cc2ccccc2)C1", "product": "O=C(O)C1[CH]N(Cc2ccccc2)CC1 + [H]", "bond_dissociation_enthalpy_ev": 3.950}
{"substituent": "methylsulfonyl", "molecule": "CS(=O)(=O)N1CCC(C(=O)O)C1", "product": "CS(=O)(=O)N1[CH]C(C(=O)O)CC1 + [H]", "bond_dissociation_enthalpy_ev": 4.019}
{"substituent": "nitro", "molecule": "O=C(O)C1CCN([N+](=O)[O-])C1", "product": "O=C(O)C1[CH]N([N+](=O)[O-])CC1 + [H]", "bond_dissociation_enthalpy_ev": 3.975}
{"substituent": "carboxy", "molecule": "O=C(O)C1CCN(C(=O)O)C1", "product": "O=C(O)C1[CH]N(C(=O)O)CC1 + [H]", "bond_dissociation_enthalpy_ev": 3.981}
{"substituent": "formyl", "molecule": "O=CN1CCC(C(=O)O)C1", "product": "O=CN1[CH]C(C(=O)O)CC1 + [H]", "bond_dissociation_enthalpy_ev": 3.942}
{"substituent": "acetamido", "molecule": "CC(=O)NN1CCC(C(=O)O)C1", "product": "CC(=O)NN1[CH]C(C(=O)O)CC1 + [H]", "bond_dissociation_enthalpy_ev": 3.918}
{"substituent": "ethyl", "molecule": "CCN1CCC(C(=O)O)C1", "product": "CCN1[CH]C(C(=O)O)CC1 + [H]", "bond_dissociation_enthalpy_ev": 3.953}
{"substituent": "carbamoyl", "molecule": "NC(=O)N1CCC(C(=O)O)C1", "product": "NC(=O)N1[CH]C(C(=O)O)CC1 + [H]", "bond_dissociation_enthalpy_ev": 3.969}
{"substituent": "methylthio", "molecule": "CSN1CCC(C(=O)O)C1", "product": "CSN1[CH]C(C(=O)O)CC1 + [H]", "bond_dissociation_enthalpy_ev": 3.920}
{"substituent": "cyclopropyl", "molecule": "O=C(O)C1CCN(C2CC2)C1", "product": "O=C(O)C1[CH]N(C2CC2)CC1 + [H]", "bond_dissociation_enthalpy_ev": 3.927}
{"substituent": "phenyl", "molecule": "O=C(O)C1CCN(c2ccccc2)C1", "product": "O=C(O)C1[CH]N(c2ccccc2)CC1 + [H]", "bond_dissociation_enthalpy_ev": 3.814}

Proton affinity:

{"substituent": "aminomethyl", "molecule": "NCN1CCOC(CO)C1", "product": "NC[NH+]1CCOC(CO)C1", "proton_affinity_ev": 10.022}
{"substituent": "ethynyl", "molecule": "C#CN1CCOC(CO)C1", "product": "C#C[NH+]1CCOC(CO)C1", "proton_affinity_ev": 9.175}
{"substituent": "methyl", "molecule": "CN1CCOC(CO)C1", "product": "C[NH+]1CCOC(CO)C1", "proton_affinity_ev": 10.028}
{"substituent": "ethyl", "molecule": "CCN1CCOC(CO)C1", "product": "CC[NH+]1CCOC(CO)C1", "proton_affinity_ev": 10.114}
{"substituent": "phenyl", "molecule": "OCC1CN(c2ccccc2)CCO1", "product": "OCC1C[NH+](c2ccccc2)CCO1", "proton_affinity_ev": 9.866}
{"substituent": "benzyl", "molecule": "OCC1CN(Cc2ccccc2)CCO1", "product": "OCC1C[NH+](Cc2ccccc2)CCO1", "proton_affinity_ev": 10.169}
{"substituent": "fluoro", "molecule": "OCC1CN(F)CCO1", "product": "OCC1C[NH+](F)CCO1", "proton_affinity_ev": 9.064}
{"substituent": "cyano", "molecule": "N#CN1CCOC(CO)C1", "product": "N#C[NH+]1CCOC(CO)C1", "proton_affinity_ev": 8.614}
{"substituent": "chloro", "molecule": "OCC1CN(Cl)CCO1", "product": "OCC1C[NH+](Cl)CCO1", "proton_affinity_ev": 9.351}
{"substituent": "isopropyl", "molecule": "CC(C)N1CCOC(CO)C1", "product": "CC(C)[NH+]1CCOC(CO)C1", "proton_affinity_ev": 10.202}
{"substituent": "acetamido", "molecule": "CC(=O)NN1CCOC(CO)C1", "product": "CC(=O)N[NH+]1CCOC(CO)C1", "proton_affinity_ev": 9.658}
{"substituent": "cyclopropyl", "molecule": "OCC1CN(C2CC2)CCO1", "product": "OCC1C[NH+](C2CC2)CCO1", "proton_affinity_ev": 9.927}
{"substituent": "bromo", "molecule": "OCC1CN(Br)CCO1", "product": "OCC1C[NH+](Br)CCO1", "proton_affinity_ev": 9.320}
{"substituent": "methylthio", "molecule": "CSN1CCOC(CO)C1", "product": "CS[NH+]1CCOC(CO)C1", "proton_affinity_ev": 9.668}
{"substituent": "vinyl", "molecule": "C=CN1CCOC(CO)C1", "product": "C=C[NH+]1CCOC(CO)C1", "proton_affinity_ev": 9.520}
{"substituent": "trifluoromethyl", "molecule": "OCC1CN(C(F)(F)F)CCO1", "product": "OCC1C[NH+](C(F)(F)F)CCO1", "proton_affinity_ev": 9.089}
{"substituent": "acetoxy", "molecule": "CC(=O)ON1CCOC(CO)C1", "product": "CC(=O)O[NH+]1CCOC(CO)C1", "proton_affinity_ev": 9.596}
{"substituent": "amino", "molecule": "NN1CCOC(CO)C1", "product": "N[NH+]1CCOC(CO)C1", "proton_affinity_ev": 9.701}
{"substituent": "mercapto", "molecule": "OCC1CN(S)CCO1", "product": "OCC1C[NH+](S)CCO1", "proton_affinity_ev": 9.452}
{"substituent": "tert-butyl", "molecule": "CC(C)(C)N1CCOC(CO)C1", "product": "CC(C)(C)[NH+]1CCOC(CO)C1", "proton_affinity_ev": 10.272}